Bond dissociation enthalpy by substituent (computed, isolated molecules, 298.15 K, machine-learned potential, ±0.6 kcal/mol)

| substituent | molecule | product | bond dissociation enthalpy (kcal/mol) |
| --- | --- | --- | --- |
| silyl | COC([SiH3])(CC1CCC1)OC | C[O] + CO[C]([SiH3])CC1CCC1 | 79.7 |
| trimethylsilyl | COC(CC1CCC1)(OC)[Si](C)(C)C | C[O] + CO[C](CC1CCC1)[Si](C)(C)C | 80.1 |
| dimethylphosphino | COC(CC1CCC1)(OC)P(C)C | C[O] + CO[C](CC1CCC1)P(C)C | 82.5 |
| dimethylamino | COC(CC1CCC1)(OC)N(C)C | C[O] + CO[C](CC1CCC1)N(C)C | 87.5 |
| H | COC(CC1CCC1)OC | C[O] + CO[CH]CC1CCC1 | 89.0 |
| allyl | C=CCC(CC1CCC1)(OC)OC | C=CC[C](CC1CCC1)OC + C[O] | 89.8 |